**Vibrations of CCO[C@H]1CCCN[C@@H]1N(C(=O)N[C@@H]1CCCOC1)[Si](C)(C)C, C16H33N3O3Si, computed (gas phase, harmonic)**

Frequencies (harmonic, cm-1): 22, 37, 39, 41, 51, 60, 75, 91, 92, 109, 119, 124, 160, 166, 179, 182, 191, 199, 208, 216, 228, 230, 238, 246, 254, 268, 298, 322, 339, 375, 376, 393, 442, 444, 475, 492, 501, 527, 558, 559, 599, 638, 668, 690, 698, 704, 725, 757, 774, 786, 796, 801, 806, 836, 854, 864, 871, 875, 877, 879, 896, 907, 939, 950, 968, 975, 1000, 1006, 1026, 1053, 1064, 1104, 1117, 1122, 1135, 1139, 1148, 1158, 1170, 1182, 1188, 1205, 1206, 1216, 1225, 1246, 1247, 1280, 1284, 1287, 1291, 1294, 1307, 1318, 1332, 1337, 1344, 1358, 1359, 1364, 1380, 1381, 1390, 1393, 1403, 1409, 1421, 1425, 1428, 1438, 1454, 1462, 1465, 1467, 1471, 1478, 1483, 1485, 1486, 1493, 1495, 1500, 1500, 1508, 1512, 1519, 1527, 1571, 1707, 2951, 2972, 2991, 2998, 3002, 3021, 3022, 3024, 3025, 3041, 3042, 3044, 3049, 3066, 3080, 3087, 3090, 3091, 3093, 3094, 3096, 3099, 3102, 3103, 3109, 3113, 3120, 3126, 3127, 3138, 3148, 3521, 3523
Zero-point energy: 1298 kJ/mol
Entropy at 298.15 K (vibrations below 60 cm^-1 counted as 60): 730.1 J/(mol K)
Rotational constants (GHz): 0.312, 0.166, 0.143